Calculated conformers (gas phase, atoms numbered as in the SMILES, hydrogens last, from a machine-learned potential, ±0.4 kJ/mol)

**OCCC/C(O)=C\c1ccco1**

conformer: shape | relative energy (kJ/mol)
1: H13-O1-C2-C3 -172°; O1-C2-C3-C4 -51°; C2-C3-C4-C5 -49°; C3-C4-C5-O6 84°; C4-C5-O6-H20 -14°; hydrogen bond O6-H···O1 1.97 Å | 0.00
2: H13-O1-C2-C3 63°; O1-C2-C3-C4 49°; C2-C3-C4-C5 49°; C3-C4-C5-O6 -85°; C4-C5-O6-H20 16°; hydrogen bond O6-H···O1 1.95 Å | 1.28
3: H13-O1-C2-C3 -171°; O1-C2-C3-C4 -50°; C2-C3-C4-C5 -50°; C3-C4-C5-O6 81°; C4-C5-O6-H20 -11°; hydrogen bond O6-H···O1 1.95 Å | 2.85
4: H13-O1-C2-C3 72°; O1-C2-C3-C4 59°; C2-C3-C4-C5 -88°; C3-C4-C5-O6 79°; C4-C5-O6-H20 -25°; hydrogen bond O6-H···O1 1.85 Å | 5.87
5: H13-O1-C2-C3 -78°; O1-C2-C3-C4 55°; C2-C3-C4-C5 52°; C3-C4-C5-O6 -86°; C4-C5-O6-H20 178° | 6.21

**C/C(=C\P(C)C)C(C)C**

1: C2-C3-P4-C5 -132°; C1-C2-C7-C8 69° | 0.00
2: C2-C3-P4-C5 137°; C1-C2-C7-C8 65° | 1.26
3: C2-C3-P4-C5 61°; C1-C2-C7-C8 54° | 21.02
4: C2-C3-P4-C5 51°; C1-C2-C7-C8 -156° | 23.00

**F/C(=N/C1CCC1)c1[nH]ccc1CSc1cnno1**

1: C2-N3-C4-C5 98°; F1-C2-C8-N9 156°; C11-C12-C13-S14 105°; C12-C13-S14-C15 -59°; C13-S14-C15-C16 137° | 0.00
2: C2-N3-C4-C5 -158°; F1-C2-C8-N9 142°; C11-C12-C13-S14 69°; C12-C13-S14-C15 55°; C13-S14-C15-C16 -128° | 1.74
3: C2-N3-C4-C5 93°; F1-C2-C8-N9 161°; C11-C12-C13-S14 100°; C12-C13-S14-C15 -63°; C13-S14-C15-C16 141° | 3.99

**F/C(=N\C1CCC1)c1[nH]ccc1CSc1cnno1**

1: C2-N3-C4-C5 86°; F1-C2-C8-N9 178°; C11-C12-C13-S14 80°; C12-C13-S14-C15 64°; C13-S14-C15-C16 -90° | 0.00
2: C2-N3-C4-C5 116°; F1-C2-C8-N9 179°; C11-C12-C13-S14 96°; C12-C13-S14-C15 -63°; C13-S14-C15-C16 138° | 1.15
3: C2-N3-C4-C5 -171°; F1-C2-C8-N9 179°; C11-C12-C13-S14 96°; C12-C13-S14-C15 -63°; C13-S14-C15-C16 139° | 1.44
4: C2-N3-C4-C5 177°; F1-C2-C8-N9 -179°; C11-C12-C13-S14 95°; C12-C13-S14-C15 -64°; C13-S14-C15-C16 138° | 1.48
5: C2-N3-C4-C5 -127°; F1-C2-C8-N9 0°; C11-C12-C13-S14 -100°; C12-C13-S14-C15 67°; C13-S14-C15-C16 -150° | 1.51

**CC(C)[C@@H](CN)C[SiH3]**

1: C1-C2-C4-C5 -54°; C2-C4-C5-N6 -166°; C4-C5-N6-H19 -173°; C2-C4-C7-Si8 69° | 0.00
2: C1-C2-C4-C5 169°; C2-C4-C5-N6 -58°; C4-C5-N6-H19 -167°; C2-C4-C7-Si8 159° | 0.35
3: C1-C2-C4-C5 -66°; C2-C4-C5-N6 -173°; C4-C5-N6-H19 168°; C2-C4-C7-Si8 52° | 0.74
4: C1-C2-C4-C5 50°; C2-C4-C5-N6 63°; C4-C5-N6-H19 63°; C2-C4-C7-Si8 -176° | 1.11
5: C1-C2-C4-C5 -63°; C2-C4-C5-N6 -171°; C4-C5-N6-H19 56°; C2-C4-C7-Si8 53° | 1.24

**C[C@@H](NS(=O)(=O)c1nnon1)c1ccnnc1**

1: C1-C2-N3-S4 -159°; C2-N3-S4-O5 38°; N3-S4-C7-N8 -54°; C1-C2-C12-C13 -59° | 0.00
2: C1-C2-N3-S4 -172°; C2-N3-S4-O5 33°; N3-S4-C7-N8 107°; C1-C2-C12-C13 119° | 1.40
3: C1-C2-N3-S4 81°; C2-N3-S4-O5 -34°; N3-S4-C7-N8 57°; C1-C2-C12-C13 -25° | 3.45
4: C1-C2-N3-S4 -136°; C2-N3-S4-O5 -35°; N3-S4-C7-N8 -176°; C1-C2-C12-C13 141° | 6.23